# Bond dissociation enthalpy by substituent, computed (isolated molecules, 298.15 K, ±0.5 kcal/mol)

substituent,molecule,product,bond dissociation enthalpy (kcal/mol)
ethyl,CCc1cscc1CN,CCc1[c]scc1CN + [H],117.3
cyclopropyl,NCc1cscc1C1CC1,NCc1cs[c]c1C1CC1 + [H],117.4
H,NCc1ccsc1,NCc1c[c]sc1 + [H],117.4
methyl,Cc1cscc1CN,Cc1[c]scc1CN + [H],117.5
phenyl,NCc1cscc1-c1ccccc1,NCc1cs[c]c1-c1ccccc1 + [H],117.7
methylthio,CSc1cscc1CN,CSc1[c]scc1CN + [H],118.2
acetamido,CC(=O)Nc1cscc1CN,CC(=O)Nc1[c]scc1CN + [H],118.2
trifluoromethyl,NCc1cscc1C(F)(F)F,NCc1cs[c]c1C(F)(F)F + [H],119.0
bromo,NCc1cscc1Br,NCc1cs[c]c1Br + [H],119.1
chloro,NCc1cscc1Cl,NCc1cs[c]c1Cl + [H],119.3
fluoro,NCc1cscc1F,NCc1cs[c]c1F + [H],120.0
nitro,NCc1cscc1[N+](=O)[O-],NCc1cs[c]c1[N+](=O)[O-] + [H],120.2

substituent,molecule,product,bond dissociation enthalpy (kcal/mol)
methoxy,COc1cocc1F,COc1co[c]c1F + [H],121.3
isopropyl,CC(C)c1cocc1F,CC(C)c1co[c]c1F + [H],121.4
hydroxy,Oc1cocc1F,Oc1co[c]c1F + [H],121.4
cyclopropyl,Fc1cocc1C1CC1,Fc1[c]occ1C1CC1 + [H],121.4
acetoxy,CC(=O)Oc1cocc1F,CC(=O)Oc1co[c]c1F + [H],121.7
fluoro,Fc1cocc1F,Fc1[c]occ1F + [H],121.7
phenyl,Fc1cocc1-c1ccccc1,Fc1[c]occ1-c1ccccc1 + [H],121.8
hydroxymethyl,OCc1cocc1F,OCc1co[c]c1F + [H],121.8
chloro,Fc1cocc1Cl,Fc1[c]occ1Cl + [H],121.9
methoxycarbonyl,COC(=O)c1cocc1F,COC(=O)c1co[c]c1F + [H],122.2
carboxy,O=C(O)c1cocc1F,O=C(O)c1co[c]c1F + [H],122.4
nitro,O=[N+]([O-])c1cocc1F,O=[N+]([O-])c1co[c]c1F + [H],122.7

substituent,molecule,product,bond dissociation enthalpy (kcal/mol)
H,CN(C)Cc1ccccc1,CN(C)Cc1[c]cccc1 + [H],112.7
4-methoxyphenyl,COc1ccc(-c2cccc(CN(C)C)c2)cc1,COc1ccc(-c2[c]c(CN(C)C)ccc2)cc1 + [H],113.1
dimethoxyphosphoryl,COP(=O)(OC)c1cccc(CN(C)C)c1,COP(=O)(OC)c1[c]c(CN(C)C)ccc1 + [H],113.2
carboxy,CN(C)Cc1cccc(C(=O)O)c1,CN(C)Cc1[c]c(C(=O)O)ccc1 + [H],113.8
bromo,CN(C)Cc1cccc(Br)c1,CN(C)Cc1[c]c(Br)ccc1 + [H],114.0
nitroamino,CN(C)Cc1cccc(N[N+](=O)[O-])c1,CN(C)Cc1[c]c(N[N+](=O)[O-])ccc1 + [H],114.4
methylsulfonyloxy,CN(C)Cc1cccc(OS(C)(=O)=O)c1,CN(C)Cc1[c]c(OS(C)(=O)=O)ccc1 + [H],115.1
nitro,CN(C)Cc1cccc([N+](=O)[O-])c1,CN(C)Cc1[c]c([N+](=O)[O-])ccc1 + [H],115.5